## Calculated enthalpies of homolysis (isolated molecules, 298.15 K, ±0.02 eV)

### CCc1cccc(S)n1

bond	radicals formed	enthalpy of homolysis (eV)
C-H	CCc1cc[c]c(S)n1 + hydrogen atom, [H]	4.938
C-H	CCc1[c]ccc(S)n1 + hydrogen atom, [H]	4.930
C-H	CCc1c[c]cc(S)n1 + hydrogen atom, [H]	4.858
C-H	[CH2]Cc1cccc(S)n1 + hydrogen atom, [H]	4.420
C-C	ethyl radical, [CH2]C + Sc1ccc[c]n1	4.324
C-H	C[CH]c1cccc(S)n1 + hydrogen atom, [H]	3.790
S-H	CCc1cccc([S])n1 + hydrogen atom, [H]	3.730
C-S	CCc1ccc[c]n1 + sulfanyl radical, [SH]	3.676
C-C	methyl radical, [CH3] + [CH2]c1cccc(S)n1	3.417

### CSc1cccc(F)n1

bond	radicals formed	enthalpy of homolysis (eV)
C-F	CSc1ccc[c]n1 + fluorine atom, [F]	5.489
C-H	CSc1cc[c]c(F)n1 + hydrogen atom, [H]	5.030
C-H	CSc1[c]ccc(F)n1 + hydrogen atom, [H]	4.993
C-H	CSc1c[c]cc(F)n1 + hydrogen atom, [H]	4.894
C-H	[CH2]Sc1cccc(F)n1 + hydrogen atom, [H]	4.115
C-S	C[S] + Fc1ccc[c]n1	3.717
C-S	methyl radical, [CH3] + Fc1cccc([S])n1	3.214